## Reaction enthalpies from bond strengths, calculated (gas phase, 298.15 K, bond dissociation enthalpies in kJ/mol, machine-learned potential, ±2 kJ/mol)

O=CN1CCC(S)CC1 + Cl → O=CN1CCC(Cl)CC1 + S
Broken: C-S in O=CN1CCC(S)CC1 312, Cl-H in Cl 431
Formed: C-Cl in O=CN1CCC(Cl)CC1 358, S-H in S 380
ΔH = 743 - 738 = 5 kJ/mol

C#CCCC(O)CF + N → NCCC(O)CF + C#C
Broken: C-C in C#CCCC(O)CF 526, N-H in N 449
Formed: C-N in NCCC(O)CF 369, C-H in C#C 557
ΔH = 975 - 926 = 49 kJ/mol